# Conformers, computed (gas phase, atoms numbered as in the SMILES, hydrogens last, from a machine-learned potential, ±0.4 kJ/mol)

## C=Cc1cccnc1C(C)C

conformer,shape,ΔE (kJ/mol)
1,C1-C2-C3-C4 -32°; N7-C8-C9-C10 -89°,0.0
2,C1-C2-C3-C4 35°; N7-C8-C9-C10 -45°,0.1
3,C1-C2-C3-C4 34°; N7-C8-C9-C10 -93°,0.5
4,C1-C2-C3-C4 -34°; N7-C8-C9-C10 123°,10.0

## C=Cc1cccnc1C=O

conformer,shape,ΔE (kJ/mol)
1,C1-C2-C3-C4 -32°; N7-C8-C9-O10 177°,0.0
2,C1-C2-C3-C4 -36°; N7-C8-C9-O10 -13°,20.9

17
C=Cc1cccnc1C=O conformer 1, 0.0 kJ/mol
C 1.5169 -0.7898 -2.1309
C 1.2861 -0.8628 -0.8167
C 0.2789 -0.0383 -0.1322
C -0.0117 1.2515 -0.5868
C -0.9746 2.0125 0.0514
C -1.6254 1.4754 1.1578
N -1.3569 0.2630 1.6293
C -0.4303 -0.4744 1.0002
C -0.2589 -1.8089 1.6423
O 0.4625 -2.6973 1.2527
H 0.9451 -0.1395 -2.7791
H 2.2716 -1.4086 -2.5925
H 1.8301 -1.5744 -0.2153
H 0.5372 1.6541 -1.4263
H -1.2093 3.0113 -0.2866
H -2.3793 2.0417 1.6881
H -0.8819 -1.9154 2.5444

17
C=Cc1cccnc1C=O conformer 2, 20.9 kJ/mol
C 1.7329 2.0097 0.5323
C 0.8572 1.1136 0.9942
C 0.0379 0.2504 0.1234
C -0.4555 0.7414 -1.0899
C -1.2343 -0.0724 -1.8898
C -1.5211 -1.3636 -1.4476
N -1.0740 -1.8548 -0.2996
C -0.3069 -1.0668 0.4636
C 0.2126 -1.6906 1.7207
O -0.1900 -2.7342 2.1702
H 1.9226 2.1246 -0.5264
H 2.2908 2.6393 1.2088
H 0.7218 1.0201 2.0634
H -0.2444 1.7619 -1.3779
H -1.6305 0.2822 -2.8300
H -2.1386 -2.0244 -2.0419
H 1.0194 -1.1365 2.2266

## C=Cc1cccnc1CO

conformer,shape,ΔE (kJ/mol)
1,C1-C2-C3-C4 29°; N7-C8-C9-O10 -1°; C8-C9-O10-H19 1°; hydrogen bond O10-H···N7 1.96 Å,0.0
2,C1-C2-C3-C4 31°; N7-C8-C9-O10 108°; C8-C9-O10-H19 -62°,9.8
3,C1-C2-C3-C4 30°; N7-C8-C9-O10 113°; C8-C9-O10-H19 -175°,16.4

19
C=Cc1cccnc1CO conformer 1, 0.0 kJ/mol
C 1.7380 2.3261 0.3593
C 0.5743 1.7363 0.0713
C 0.2696 0.3224 0.3300
C 0.8607 -0.3839 1.3736
C 0.5532 -1.7249 1.5605
C -0.3528 -2.3199 0.6979
N -0.9437 -1.6558 -0.3002
C -0.6453 -0.3721 -0.4786
C -1.3563 0.2982 -1.6334
O -2.1923 -0.5899 -2.3216
H 1.8928 3.3739 0.1507
H 2.5646 1.7782 0.7909
H -0.2035 2.3250 -0.3992
H 1.5410 0.1210 2.0458
H 0.9947 -2.2936 2.3651
H -0.6263 -3.3604 0.8072
H -0.6110 0.7147 -2.3178
H -1.9457 1.1380 -1.2492
H -2.1119 -1.4333 -1.8522

19
C=Cc1cccnc1CO conformer 2, 9.8 kJ/mol
C 2.0928 -0.3812 1.8741
C 1.2384 -0.7639 0.9208
C 0.3792 0.1636 0.1678
C 0.7773 1.4698 -0.1090
C -0.0683 2.3085 -0.8192
C -1.2891 1.8074 -1.2482
N -1.6928 0.5581 -1.0033
C -0.8793 -0.2425 -0.3082
C -1.3880 -1.6408 -0.0750
O -0.6870 -2.6017 -0.8582
H 2.1852 0.6539 2.1745
H 2.7116 -1.1027 2.3864
H 1.1519 -1.8129 0.6686
H 1.7505 1.8142 0.2131
H 0.2180 3.3236 -1.0519
H -1.9718 2.4243 -1.8174
H -2.4554 -1.6527 -0.2942
H -1.2369 -1.9408 0.9600
H -0.8365 -2.3843 -1.7808

19
C=Cc1cccnc1CO conformer 3, 16.4 kJ/mol
C 0.4065 -2.7584 -0.2257
C 0.7555 -1.4700 -0.2876
C -0.0617 -0.3708 0.2500
C -0.8955 -0.5527 1.3520
C -1.6692 0.5027 1.8080
C -1.5785 1.7206 1.1490
N -0.7763 1.9279 0.1026
C -0.0325 0.9074 -0.3322
C 0.8430 1.2022 -1.5177
O 2.2047 1.1485 -1.0952
H 1.0512 -3.5269 -0.6254
H -0.5313 -3.0754 0.2105
H 1.6883 -1.1887 -0.7572
H -0.9182 -1.5096 1.8551
H -2.3203 0.3910 2.6626
H -2.1635 2.5706 1.4746
H 0.5815 2.1946 -1.8824
H 0.6623 0.4675 -2.3085
H 2.7541 1.4194 -1.8326